Conformers (calculated, isolated molecules, atoms numbered as in the SMILES, hydrogens last, ±0.004 eV)

C=CC[C@@H]1N[C@@H]1CC#N

| conformer | shape | ΔE (eV) |
| --- | --- | --- |
| 1 | C1-C2-C3-C4 -121°; C2-C3-C4-N5 -81°; N5-C6-C7-C8 -149° | 0.000 |
| 2 | C1-C2-C3-C4 -120°; C2-C3-C4-N5 152°; N5-C6-C7-C8 -166° | 0.025 |
| 3 | C1-C2-C3-C4 116°; C2-C3-C4-N5 154°; N5-C6-C7-C8 83° | 0.031 |
| 4 | C1-C2-C3-C4 116°; C2-C3-C4-N5 -88°; N5-C6-C7-C8 86° | 0.052 |
| 5 | C1-C2-C3-C4 116°; C2-C3-C4-N5 161°; N5-C6-C7-C8 -160° | 0.105 |

COc1ccc([C@@H](CCC(C)=O)OC(C)=O)cc1

| conformer | shape | ΔE (eV) |
| --- | --- | --- |
| 1 | C1-O2-C3-C4 0°; C5-C6-C7-C8 106°; C6-C7-C8-C9 -175°; C7-C8-C9-C10 66°; C8-C9-C10-C11 -161° | 0.000 |
| 2 | C1-O2-C3-C4 -179°; C5-C6-C7-C8 -67°; C6-C7-C8-C9 -167°; C7-C8-C9-C10 -81°; C8-C9-C10-C11 163° | 0.027 |
| 3 | C1-O2-C3-C4 -179°; C5-C6-C7-C8 -61°; C6-C7-C8-C9 -54°; C7-C8-C9-C10 -65°; C8-C9-C10-C11 169° | 0.034 |
| 4 | C1-O2-C3-C4 -179°; C5-C6-C7-C8 -54°; C6-C7-C8-C9 -61°; C7-C8-C9-C10 -179°; C8-C9-C10-C11 176° | 0.054 |
| 5 | C1-O2-C3-C4 -179°; C5-C6-C7-C8 -62°; C6-C7-C8-C9 -64°; C7-C8-C9-C10 179°; C8-C9-C10-C11 178° | 0.071 |

CC(=O)c1cnncc1S

| conformer | shape | ΔE (eV) |
| --- | --- | --- |
| 1 | C1-C2-C4-C5 1°; C8-C9-S10-H16 180° | 0.000 |
| 2 | C1-C2-C4-C5 159°; C8-C9-S10-H16 4° | 0.153 |
| 3 | C1-C2-C4-C5 136°; C8-C9-S10-H16 157° | 0.237 |

COC[C@@H]1C(=O)N[C@@H]1B(O)O

| conformer | shape | ΔE (eV) |
| --- | --- | --- |
| 1 | C1-O2-C3-C4 176°; O2-C3-C4-C5 171°; N7-C8-B9-O10 -146°; C8-B9-O10-H20 10°; C8-B9-O11-H21 178°; hydrogen bond O10-H···O2 1.83 Å | 0.000 |
| 2 | C1-O2-C3-C4 170°; O2-C3-C4-C5 57°; N7-C8-B9-O10 11°; C8-B9-O10-H20 -15°; C8-B9-O11-H21 -178° | 0.067 |
| 3 | C1-O2-C3-C4 -179°; O2-C3-C4-C5 177°; N7-C8-B9-O10 -156°; C8-B9-O10-H20 14°; C8-B9-O11-H21 -7°; hydrogen bond O10-H···O2 1.94 Å | 0.154 |

COC[C@@H]1C(=O)N[C@H]1B(O)O

| conformer | shape | ΔE (eV) |
| --- | --- | --- |
| 1 | C1-O2-C3-C4 -179°; O2-C3-C4-C5 165°; N7-C8-B9-O10 160°; C8-B9-O10-H20 -4°; C8-B9-O11-H21 179°; hydrogen bond O10-H···O2 2.12 Å | 0.000 |
| 2 | C1-O2-C3-C4 -175°; O2-C3-C4-C5 53°; N7-C8-B9-O10 10°; C8-B9-O10-H20 -2°; C8-B9-O11-H21 -177° | 0.031 |
| 3 | C1-O2-C3-C4 -180°; O2-C3-C4-C5 172°; N7-C8-B9-O10 -163°; C8-B9-O10-H20 -178°; C8-B9-O11-H21 -3° | 0.080 |

C[C@@H]1CC[C@@H](S(N)(=O)=O)CC[C@@H](O[C@H]2CC[C@H]3NCC[C@@H]3C2)C1

| conformer | shape | ΔE (eV) |
| --- | --- | --- |
| 1 | C4-C5-S6-N7 -174°; C5-S6-N7-H33 -120°; C11-C12-O13-C14 -144°; C12-O13-C14-C15 80°; O13 on C14 axial; N18 on C17 equatorial; C20 on C21 equatorial | 0.000 |
| 2 | C4-C5-S6-N7 -174°; C5-S6-N7-H33 -120°; C11-C12-O13-C14 -95°; C12-O13-C14-C15 158°; O13 on C14 axial; N18 on C17 equatorial; C20 on C21 equatorial | 0.004 |
| 3 | C4-C5-S6-N7 66°; C5-S6-N7-H33 120°; C11-C12-O13-C14 -128°; C12-O13-C14-C15 77°; O13 on C14 axial; N18 on C17 equatorial; C20 on C21 equatorial | 0.009 |
| 4 | C4-C5-S6-N7 -175°; C5-S6-N7-H33 -120°; C11-C12-O13-C14 -137°; C12-O13-C14-C15 139°; O13 on C14 axial; N18 on C17 equatorial; C20 on C21 equatorial | 0.099 |